# Computed enthalpies of homolysis (isolated molecules, 298.15 K, machine-learned potential, ±0.4 kcal/mol)

## N#CCC(O)CCN

| bond | radicals formed | enthalpy of homolysis (kcal/mol) |
| --- | --- | --- |
| C-C | [C]#N + [CH2]C(O)CCN | 122.5 |
| O-H | N#CCC([O])CCN + hydrogen atom, [H] | 108.9 |
| C-H | N#CCC(O)[CH]CN + hydrogen atom, [H] | 100.5 |
| N-H | N#CCC(O)CC[NH] + hydrogen atom, [H] | 99.9 |
| C-O | N#CC[CH]CCN + hydroxyl radical, [OH] | 98.5 |
| C-H | N#C[CH]C(O)CCN + hydrogen atom, [H] | 93.6 |
| C-H | N#CCC(O)C[CH]N + hydrogen atom, [H] | 93.0 |
| C-H | N#CC[C](O)CCN + hydrogen atom, [H] | 92.5 |
| C-C | N#CC[CH]O + [CH2]CN | 91.7 |
| C-N | [CH2]CC(O)CC#N + amino radical, [NH2] | 88.5 |
| C-C | [CH2]C(O)CC#N + [CH2]N | 86.6 |
| C-C | [CH2]C#N + NCC[CH]O | 79.3 |

## [N-]=[N+]=CC=CC(N)=O

| bond | radicals formed | enthalpy of homolysis (kcal/mol) |
| --- | --- | --- |
| C-H | [N-]=[N+]=CC=[C]C(N)=O + hydrogen atom, [H] | 111.6 |
| N-H | [N-]=[N+]=CC=CC([NH])=O + hydrogen atom, [H] | 110.9 |
| C-H | [N-]=[N+]=C[C]=CC(N)=O + hydrogen atom, [H] | 106.0 |
| C-C | [CH]=[N+]=[N-] + [CH]=CC(N)=O | 106.0 |
| C-C | [CH]=CC=[N+]=[N-] + N[C]=O | 103.7 |
| C-N | [N-]=[N+]=CC=C[C]=O + amino radical, [NH2] | 98.3 |
| C-H | [N-]=[N+]=[C]C=CC(N)=O + hydrogen atom, [H] | 96.8 |

## CC(C)(C#N)CCl

| bond | radicals formed | enthalpy of homolysis (kcal/mol) |
| --- | --- | --- |
| C-C | C[C](C)CCl + [C]#N | 114.2 |
| C-H | [CH2]C(C)(C#N)CCl + hydrogen atom, [H] | 103.9 |
| C-H | CC(C)(C#N)[CH]Cl + hydrogen atom, [H] | 98.9 |
| C-Cl | [CH2]C(C)(C)C#N + chlorine atom, [Cl] | 85.1 |
| C-C | methyl radical, [CH3] + C[C](C#N)CCl | 80.8 |
| C-C | C[C](C)C#N + [CH2]Cl | 77.1 |

## OC1CCCC1Cl

| bond | radicals formed | enthalpy of homolysis (kcal/mol) |
| --- | --- | --- |
| O-H | [O]C1CCCC1Cl + hydrogen atom, [H] | 105.3 |
| C-H | OC1[CH]CCC1Cl + hydrogen atom, [H] | 97.5 |
| C-H | OC1C[CH]CC1Cl + hydrogen atom, [H] | 97.1 |
| C-H | OC1CC[CH]C1Cl + hydrogen atom, [H] | 96.6 |
| C-H | OC1CCC[C]1Cl + hydrogen atom, [H] | 95.4 |
| C-O | hydroxyl radical, [OH] + ClC1[CH]CCC1 | 92.3 |
| C-H | O[C]1CCCC1Cl + hydrogen atom, [H] | 92.1 |
| C-Cl | OC1[CH]CCC1 + chlorine atom, [Cl] | 84.1 |